Enthalpies of isomers (computed, gas phase, 298.15 K)

C17H31NO4S2 (±0.015 eV)

isomer                                                              ΔH relative to the lowest isomer listed (eV)
CS[C@@H]1C[C@@]2(C)CC[C@@]3(NO)CCSCOC[C@H]3[C@H]2[C@H](O)C[C@@H]1O  0.000
CS[C@@H]1C[C@@]2(C)CC[C@@]3(NO)CCSCOC[C@H]3[C@@H]2[C@H](O)C[C@H]1O  0.114
CS[C@@H]1C[C@@]2(C)CC[C@]3(NO)CCSCOC[C@@H]3[C@H]2[C@H](O)C[C@H]1O   0.137
CS[C@@H]1C[C@@]2(C)CC[C@]3(NO)CCSCOC[C@@H]3[C@H]2[C@H](O)C[C@@H]1O  0.276

C11H19NO2S (±0.011 eV)

isomer                                    ΔH relative to the lowest isomer listed (eV)
CN(C)[C@@H]1CCC[C@@]2(CC(=O)O)SC[C@@H]12  0.000
CN(C)[C@@H]1CCC[C@]2(CC(=O)O)SC[C@H]12    0.065
CN(C)[C@@H]1CCC[C@]2(CC(=O)O)SC[C@@H]12   0.362
CN(C)[C@@H]1CCC[C@@]2(CC(=O)O)SC[C@H]12   0.446

C14H14O2 (±0.03 eV)

isomer                         ΔH relative to the lowest isomer listed (eV)
c1ccc2c(O[C@@H]3CCOC3)cccc2c1  0.000
COc1ccc(/C(C)=C/c2ccco2)cc1    0.901
CC(=O)/C=C/C=C/C=C\Oc1ccccc1   1.172
COc1ccc(-c2ccc(C3CC3)o2)cc1    1.185

C5H12N2O2 (±0.018 eV)

isomer                       ΔH relative to the lowest isomer listed (eV)
CN(CCN)C(=O)CO               0.000
C[C@@H](C[N+](=O)[O-])N(C)C  3.006